Calculated proton affinities (isolated molecules, 298.15 K, from a machine-learned potential, ±2 kJ/mol)

**C#COC(=O)c1cc(C#N)c(C(=O)OC)nn1**

| ion formed | atom | proton affinity (kJ/mol) |
| --- | --- | --- |
| C#COC(=O)c1cc(C#N)c(C(=O)OC)[nH+]n1 | N | 865.5 |
| C#COC(=O)c1cc(C#N)c(C(=O)OC)n[nH+]1 | N | 854.4 |
| C#COC(=O)c1cc(C#N)c(C(=[OH+])OC)nn1 | O | 818.2 |
| C#COC(=O)c1cc(C#[NH+])c(C(=O)OC)nn1 | N | 781.3 |
| C#COC(=[OH+])c1cc(C#N)c(C(=O)OC)nn1 | O | 774.6 |
| C#COC(=O)c1cc(C#N)c(C(=O)[OH+]C)nn1 | O | 747.4 |

**C1CC2NCOC2CN1**

| ion formed | atom | proton affinity (kJ/mol) |
| --- | --- | --- |
| C1CC2NCOC2C[NH2+]1 | N | 960.6 |
| C1CC2[NH2+]COC2CN1 | N | 943.1 |

**CC(C)c1cc(N)on1**

| ion formed | atom | proton affinity (kJ/mol) |
| --- | --- | --- |
| CC(C)c1cc(N)o[nH+]1 | N | 925.8 |
| CC(C)c1cc([NH3+])on1 | N | 816.7 |

**CCCOC(F)(F)F**

| ion formed | atom | proton affinity (kJ/mol) |
| --- | --- | --- |
| CCC[OH+]C(F)(F)F | O | 702.8 |

**NN1CCC(Br)C1**

| ion formed | atom | proton affinity (kJ/mol) |
| --- | --- | --- |
| N[NH+]1CCC(Br)C1 | N | 931.2 |
| [NH3+]N1CCC(Br)C1 | N | 906.5 |

**O=C1CCC(S)CC1**

| ion formed | atom | proton affinity (kJ/mol) |
| --- | --- | --- |
| [OH+]=C1CCC(S)CC1 | O | 833.7 |
| O=C1CCC([SH2+])CC1 | S | 783.6 |

**CN(C)Cc1ccccc1**

| ion formed | atom | proton affinity (kJ/mol) |
| --- | --- | --- |
| C[NH+](C)Cc1ccccc1 | N | 967.1 |

**CN(C)c1ccc(O)o1**

| ion formed | atom | proton affinity (kJ/mol) |
| --- | --- | --- |
| C[NH+](C)c1ccc(O)o1 | N | 916.2 |
| CN(C)c1ccc([OH2+])o1 | O | 734.8 |

**N#CCOCC1CC1**

| ion formed | atom | proton affinity (kJ/mol) |
| --- | --- | --- |
| [NH+]#CCOCC1CC1 | N | 788.5 |
| N#CC[OH+]CC1CC1 | O | 763.5 |

**COC(C)(C)C**

| ion formed | atom | proton affinity (kJ/mol) |
| --- | --- | --- |
| C[OH+]C(C)(C)C | O | 841.5 |

**CC(=O)NCOC(=N)CC(N)=O**

| ion formed | atom | proton affinity (kJ/mol) |
| --- | --- | --- |
| CC(=O)NCOC(=[NH2+])CC(N)=O | N | 989.6 |
| CC(=[OH+])NCOC(=N)CC(N)=O | O | 928.6 |

**NCC=CC(=O)CCO**

| ion formed | atom | proton affinity (kJ/mol) |
| --- | --- | --- |
| [NH3+]CC=CC(=O)CCO | N | 905.7 |